Conformers, computed (gas phase, atoms numbered as in the SMILES, hydrogens last, ±0.4 kJ/mol)

CP(C)N1CCCOC1

conformer: shape | relative energy (kJ/mol)
- 1: C1-P2-N4-C5 -40°; P2 on N4 axial | 0.0
- 2: C1-P2-N4-C5 154°; P2 on N4 axial | 0.7
- 3: C1-P2-N4-C5 -60°; P2 on N4 equatorial | 5.4
- 4: C1-P2-N4-C5 -106°; P2 on N4 equatorial | 7.2
- 5: C1-P2-N4-C5 -168°; P2 on N4 equatorial | 21.6

CP(C)N1CCCc2cnccc21

conformer: shape; relative energy (kJ/mol)
- 1: C1-P2-N4-C5 -57°; 0.0
- 2: C1-P2-N4-C5 -131°; 10.2

CP(C)N1CCc2ncccc2[C@H]1C=O

conformer: shape | relative energy (kJ/mol)
- 1: C1-P2-N4-C5 -61°; C12-C13-C14-O15 -90° | 0.0
- 2: C1-P2-N4-C5 -46°; C12-C13-C14-O15 -78° | 2.7
- 3: C1-P2-N4-C5 -146°; C12-C13-C14-O15 -102° | 5.8
- 4: C1-P2-N4-C5 49°; C12-C13-C14-O15 119° | 7.8
- 5: C1-P2-N4-C5 -172°; C12-C13-C14-O15 -95° | 16.7

CP(C)N1CNc2ccncc2C1

conformer: shape; relative energy (kJ/mol)
- 1: C1-P2-N4-C5 36°; 0.0
- 2: C1-P2-N4-C5 -156°; 4.1
- 3: C1-P2-N4-C5 -39°; 7.0
- 4: C1-P2-N4-C5 -149°; 14.5
- 5: C1-P2-N4-C5 -92°; 14.8

CP(C)N1COC[C@H]2CCC[C@H]3CCC[C@]3(Cl)C[C@@H]21

conformer: shape | relative energy (kJ/mol)
- 1: C1-P2-N4-C5 -69°; P2 on N4 axial; C9 on C8 equatorial; C18 on C19 equatorial | 0.0
- 2: C1-P2-N4-C5 -127° | 4.7
- 3: C1-P2-N4-C5 46° | 11.8
- 4: C1-P2-N4-C5 106°; P2 on N4 axial; C9 on C8 equatorial; C18 on C19 equatorial | 13.1

CP(C)N1COC[C@H]2CCC[C@H]3CCC[C@@]3(Cl)C[C@H]21

- 1: C1-P2-N4-C5 68°; P2 on N4 axial; C9 on C8 axial; C18 on C19 equatorial | 0.0
- 2: C1-P2-N4-C5 68°; P2 on N4 axial; C9 on C8 axial; C18 on C19 equatorial | 0.4
- 3: C1-P2-N4-C5 67°; P2 on N4 axial; C9 on C8 axial; C18 on C19 equatorial | 14.0
- 4: C1-P2-N4-C5 57°; P2 on N4 equatorial; C9 on C8 equatorial; C18 on C19 axial | 18.8
- 5: C1-P2-N4-C5 56° | 19.9